# Proton affinities, calculated (isolated molecules, 298.15 K, ±2 kJ/mol)

## CC(C)CC(C)(C)CN

| ion formed | atom | proton affinity (kJ/mol) |
| --- | --- | --- |
| CC(C)CC(C)(C)C[NH3+] | N | 939 |

## CC(C)CC(C)(C)CO

| ion formed | atom | proton affinity (kJ/mol) |
| --- | --- | --- |
| CC(C)CC(C)(C)C[OH2+] | O | 802 |